Computed reaction energies (gas phase, 298.15 K, from a machine-learned potential, ±0.03 eV)

reaction,heat of reaction (eV)
COC1CC(Cl)CC1C(C)=O + Cl → COC1CCCC1C(C)=O + ClCl,1.335
COC1CCCC1C(C)(O)O → COC1CCCC1C(C)=O + O,0.314
CN=C(C)C1CCCC1OC + O → COC1CCCC1C(C)=O + CN,-0.020
CC(=O)C1CCCC1OCCl + Cl → COC1CCCC1C(C)=O + ClCl,1.392
CC=O + COC1CCCC1C → COC1CCCC1C(C)=O + C,-0.436
COC1CCCC1C(C)O → COC1CCCC1C(C)=O + [H][H],0.647
COC1CCCC1C(C)(O)OC → COC1CCCC1C(C)=O + CO,0.458
COC1CCCC1C(C)=NO + O → COC1CCCC1C(C)=O + NO,0.455